# Geometry and vibrations (computed, isolated molecules, Å, at the energy minimum)

## COC(=O)[C@@H]1CC[C@@H](Br)C1, C7H11BrO2

Harmonic vibrations (cm^-1): 23, 31, 95, 144, 159, 182, 264, 282, 306, 366, 406, 539, 623, 658, 746, 782, 832, 858, 926, 939, 953, 983, 1019, 1062, 1078, 1093, 1165, 1186, 1196, 1212, 1220, 1239, 1254, 1290, 1314, 1319, 1351, 1361, 1406, 1479, 1481, 1493, 1497, 1505, 1508, 1787, 3042, 3057, 3066, 3077, 3108, 3122, 3130, 3135, 3146, 3148, 3180
Zero-point energy: 109.8 kcal/mol
Entropy at 298.15 K (vibrations below 60 cm^-1 counted as 60): 431.0 J/(mol K)
Rotational constants (GHz): 2.669, 0.396, 0.386

21
C7H11BrO2
C 3.168 -0.212 -1.552
O 2.058 -0.742 -0.819
C 1.258 0.187 -0.272
O 1.462 1.372 -0.366
C 0.069 -0.447 0.401
C -1.101 -0.585 -0.621
C -2.187 0.367 -0.115
C -1.987 0.385 1.389
Br -2.705 -1.267 2.178
C -0.478 0.423 1.544
H 3.712 -1.074 -1.921
H 2.817 0.403 -2.376
H 3.797 0.391 -0.902
H 0.363 -1.432 0.752
H -1.465 -1.610 -0.613
H -0.792 -0.351 -1.638
H -1.997 1.381 -0.477
H -3.191 0.077 -0.415
H -2.510 1.180 1.909
H -0.139 0.100 2.525
H -0.152 1.454 1.387

## COC(=O)[C@@H]1CC[C@H](Br)C1, C7H11BrO2

Harmonic vibrations (cm^-1): 28, 56, 116, 136, 163, 194, 271, 287, 340, 354, 456, 541, 556, 669, 720, 795, 828, 839, 921, 938, 958, 989, 1012, 1044, 1086, 1116, 1166, 1183, 1186, 1220, 1228, 1231, 1251, 1270, 1309, 1319, 1343, 1361, 1381, 1478, 1483, 1496, 1496, 1508, 1514, 1792, 3034, 3044, 3064, 3065, 3087, 3122, 3138, 3141, 3147, 3150, 3178
Zero-point energy: 109.8 kcal/mol
Entropy at 298.15 K (vibrations below 60 cm^-1 counted as 60): 426.8 J/(mol K)
Rotational constants (GHz): 1.332, 0.738, 0.590

21
C7H11BrO2
C -0.993 -3.108 -0.780
O -0.072 -2.053 -0.485
C -0.532 -1.147 0.395
O -1.612 -1.230 0.918
C 0.503 -0.078 0.681
C -0.123 1.157 1.367
C 0.291 2.361 0.510
C 0.536 1.777 -0.870
Br -1.176 1.443 -1.772
C 1.220 0.455 -0.577
H -1.909 -2.699 -1.196
H -1.229 -3.667 0.121
H -0.490 -3.739 -1.504
H 1.231 -0.568 1.331
H 0.209 1.261 2.397
H -1.204 1.043 1.383
H 1.244 2.769 0.857
H -0.441 3.164 0.512
H 1.080 2.426 -1.548
H 2.262 0.675 -0.333
H 1.207 -0.242 -1.408